A distorted molecule: calculated positions (Å) and forces (eV/Å, ±0.009); atoms in the order of the SMILES, hydrogens last

NC(=O)[C@H]1N[C@@H]1c1ccc(F)cc1

Energy above the relaxed shape: 2.521 eV

{"atoms": ["N", "C", "O", "C", "N", "C", "C", "C", "C", "C", "F", "C", "C", "H", "H", "H", "H", "H", "H", "H", "H", "H"],
 "positions": [[1.502, -1.395, -3.213], [0.247, -1.745, -2.54], [-0.295, -2.821, -2.472], [-0.2, -0.542, -1.753], [-1.517, -0.661, -1.289], [-0.507, -0.847, -0.292], [-0.331, 0.063, 0.768], [-0.807, 1.386, 0.734], [-0.754, 2.32, 1.712], [0.109, 1.985, 2.785], [0.287, 2.906, 3.628], [0.657, 0.74, 2.92], [0.536, -0.223, 1.887], [1.877, -0.62, -3.16], [1.805, -2.291, -3.775], [0.271, 0.436, -1.913], [-1.941, -1.451, -1.606], [-0.357, -1.916, 0.054], [-1.564, 1.653, -0.108], [-1.159, 3.324, 1.713], [1.398, 0.578, 3.758], [0.898, -1.159, 1.94]],
 "forces": [[-7.275, -14.796, -1.217], [3.372, 2.669, 0.049], [0.434, 0.242, -0.77], [1.022, -0.898, 0.253], [-0.601, 4.165, 1.407], [-0.111, -3.893, -0.983], [2.154, 2.913, 3.346], [-3.741, -0.112, -3.257], [2.171, -0.355, 1.682], [-2.074, -1.539, -3.168], [0.995, 2.597, 3.27], [2.207, -1.199, 0.35], [-3.286, 3.572, -1.092], [4.609, 9.219, 0.407], [-0.057, 3.217, 1.404], [-0.542, -0.323, -0.333], [-1.159, -2.83, -0.87], [0.058, 1.16, -0.834], [1.602, -0.701, 1.134], [-0.193, -0.239, -0.369], [-1.146, 0.07, -0.933], [1.561, -2.94, 0.525]]}